Proton affinities, calculated (gas phase, 298.15 K, from a machine-learned potential, ±0.02 eV)

**C=CC=C(C=O)CC(C)=O**

| ion formed | atom | proton affinity (eV) |
| --- | --- | --- |
| C=CC=C(C=[OH+])CC(C)=O | O | 9.236 |

**C=CC=C(C=O)CC=C**

| ion formed | atom | proton affinity (eV) |
| --- | --- | --- |
| C=CC=C(C=[OH+])CC=C | O | 8.883 |

**C=CC=C(C=O)CCl**

| ion formed | atom | proton affinity (eV) |
| --- | --- | --- |
| C=CC=C(C=[OH+])CCl | O | 8.727 |

**C=CC=C(C=O)CF**

| ion formed | atom | proton affinity (eV) |
| --- | --- | --- |
| C=CC=C(C=[OH+])CF | O | 8.657 |

**C=CC=C(C=O)COC**

| ion formed | atom | proton affinity (eV) |
| --- | --- | --- |
| C=CC=C(C=[OH+])COC | O | 9.255 |

**C=CC=C(C=O)Cc1ccccc1**

| ion formed | atom | proton affinity (eV) |
| --- | --- | --- |
| C=CC=C(C=[OH+])Cc1ccccc1 | O | 8.967 |